Tautomers, computed (isolated molecules, 298.15 K, from a machine-learned potential, ±1.5 kJ/mol)

| tautomer A | tautomer B | ΔH (A to B) (kJ/mol) | ΔG (A to B) (kJ/mol) |
| --- | --- | --- | --- |
| OC=C1CCC(Cl)C1 | O=CC1CCC(Cl)C1 | -31 | -31 |
| OCC=C(O)O | O=C(O)CCO | -104 | -103 |
| FC1=CCC(=S)C=C1 | Fc1ccc(S)cc1 | -105 | -107 |
| N#CC=C(O)F | N#CCC(=O)F | -58 | -61 |
| C=C(O)OCC#CCO | CC(=O)OCC#CCO | -109 | -111 |
| C=C(O)CCCSC | CSCCCC(C)=O | -56 | -54 |
| CSCCC=C(C)O | CSCCCC(C)=O | -42 | -42 |
| C=CN=C1CC=CO1 | C=CNc1ccco1 | -15 | -18 |
| CC=Nc1ccco1 | C=CNc1ccco1 | 31 | 28 |
| N=c1nc[nH][nH]1 | Nc1nnc[nH]1 | -69 | -70 |
| Nc1ncn[nH]1 | Nc1nnc[nH]1 | 28 | 28 |
| N=c1[nH]cn[nH]1 | Nc1nnc[nH]1 | -24 | -22 |
| Nc1nc[nH]n1 | Nc1nnc[nH]1 | 32 | 31 |